Computed reaction enthalpies from bond strengths (gas phase, 298.15 K, bond dissociation enthalpies in kJ/mol, machine-learned potential, ±3 kJ/mol)

C=CCOC=CP(C)C + Br → C=CCOC=CBr + CPC; broken C-P in C=CCOC=CP(C)C 366.0, Br-H in Br 364.7; formed C-Br in C=CCOC=CBr 333.1, P-H in CPC 335.3; ΔH 730.7 - 668.4 = 62.3 kJ/mol

CC(=O)NC(=Nc1nncn1C(F)(F)F)C1CCNC1 + [H][H] → C1CCNC1 + CC(=O)NC=Nc1nncn1C(F)(F)F; broken C-C in CC(=O)NC(=Nc1nncn1C(F)(F)F)C1CCNC1 414.6, H-H in [H][H] 435.4; formed C-H in C1CCNC1 407.0, C-H in CC(=O)NC=Nc1nncn1C(F)(F)F 436.1; ΔH 850.0 - 843.1 = 6.9 kJ/mol

Cc1cnc(-c2ccccc2)nc1 + Br → Cc1cnc(Br)nc1 + c1ccccc1; broken C-C in Cc1cnc(-c2ccccc2)nc1 492.6, Br-H in Br 364.7; formed C-Br in Cc1cnc(Br)nc1 326.2, C-H in c1ccccc1 471.0; ΔH 857.3 - 797.2 = 60.1 kJ/mol

CS(=O)(=O)c1cc(O)ccc1C(=O)Nc1nnno1 + CCl → CC(=O)Nc1nnno1 + CS(=O)(=O)c1cc(O)ccc1Cl; broken C-C in CS(=O)(=O)c1cc(O)ccc1C(=O)Nc1nnno1 431.4, C-Cl in CCl 349.7; formed C-C in CC(=O)Nc1nnno1 383.4, C-Cl in CS(=O)(=O)c1cc(O)ccc1Cl 399.3; ΔH 781.1 - 782.7 = -1.6 kJ/mol